Calculated reaction thermochemistry (isolated molecules, 298.15 K, ±3 kJ/mol):

reaction: type, heat of reaction (kJ/mol)
CC(=O)P(C)C + ClCl = CC(=O)P(C)CCl + Cl: chlorination of a saturated carbon, -124
CC(=O)NCCc1cccc(NC(C)=O)c1 + O = CC(=O)Nc1cccc(CCN)c1 + CC(=O)O: hydrolysis of the C(=O)-N bond, 34